Computed conformers (gas phase, atoms numbered as in the SMILES, hydrogens last, ±0.1 kcal/mol)

C1CC[C@H]2CCC[C@@]23CCCC[C@@H]3C1

conformer	shape	energy above the lowest (kcal/mol)
1	C7 on C8 axial; C4 on C8 equatorial; C14 on C13 equatorial	0.00
2	C7 on C8 axial; C4 on C8 equatorial; C14 on C13 equatorial	0.88
3	differs in other angles	3.28
4	differs in other angles	4.42

O=C(O[C@H]1c2nccnc2[C@H]2CCCC[C@H]12)n1cncn1

conformer	shape	energy above the lowest (kcal/mol)
1	O1-C2-O3-C4 6°; C2-O3-C4-C5 90°; O1-C2-N17-C18 -3°; C10 on C11 equatorial; C4 on C16 equatorial	0.00
2	O1-C2-O3-C4 -1°; C2-O3-C4-C5 150°; O1-C2-N17-C18 0°; C10 on C11 equatorial; C4 on C16 equatorial	0.78
3	O1-C2-O3-C4 3°; C2-O3-C4-C5 152°; O1-C2-N17-C18 -176°; C10 on C11 equatorial; C4 on C16 equatorial	1.04
4	O1-C2-O3-C4 -3°; C2-O3-C4-C5 -51°; O1-C2-N17-C18 1°; C10 on C11 equatorial; C4 on C16 equatorial	1.59
5	O1-C2-O3-C4 -6°; C2-O3-C4-C5 -51°; O1-C2-N17-C18 175°; C10 on C11 equatorial; C4 on C16 equatorial	2.42